## Bond strengths of CC(=O)CC(C)(C)C1CCNC1 (calculated, gas phase, 298.15 K, from a machine-learned potential, ±2 kJ/mol)

| bond | radicals formed | bond dissociation enthalpy (kJ/mol) |
| --- | --- | --- |
| C-H | [CH2]C(C)(CC(C)=O)C1CCNC1 + [H] (hydrogen atom) | 425.8 |
| C-H | CC(=O)CC(C)(C)C1[CH]CNC1 + [H] (hydrogen atom) | 405.4 |
| C-H | [CH2]C(=O)CC(C)(C)C1CCNC1 + [H] (hydrogen atom) | 399.8 |
| C-H | CC(=O)CC(C)(C)[C]1CCNC1 + [H] (hydrogen atom) | 390.7 |
| N-H | CC(=O)CC(C)(C)C1CC[N]C1 + [H] (hydrogen atom) | 384.0 |
| C-H | CC(=O)[CH]C(C)(C)C1CCNC1 + [H] (hydrogen atom) | 383.2 |
| C-H | CC(=O)CC(C)(C)C1C[CH]NC1 + [H] (hydrogen atom) | 381.2 |
| C-H | CC(=O)CC(C)(C)C1[CH]NCC1 + [H] (hydrogen atom) | 379.0 |
| C-C | C[C](CC(C)=O)C1CCNC1 + [CH3] (methyl radical) | 353.7 |
| C-C | C[C]=O (acetyl radical) + [CH2]C(C)(C)C1CCNC1 | 346.6 |
| C-C | [CH3] (methyl radical) + CC(C)(C[C]=O)C1CCNC1 | 346.5 |
| C-C | C[C](C)CC(C)=O + [CH]1CCNC1 | 339.7 |
| C-C | [CH2]C(C)=O + C[C](C)C1CCNC1 | 331.3 |